Geometry (calculated, isolated molecules, Å, at the energy minimum)

CC(C)[C@H]1C[C@@H]1/C=C\Cl, C8H13Cl:

Rotational constants (GHz): 2.630, 0.615, 0.545

22
C8H13Cl
C -1.944 -0.441 0.844
C -1.250 -0.367 -0.510
C -1.724 -1.480 -1.436
C 0.248 -0.421 -0.340
C 1.146 0.235 -1.337
C 0.991 0.835 0.047
C 2.111 0.741 0.988
C 2.436 1.624 1.930
Cl 1.555 3.088 2.205
H -3.027 -0.384 0.736
H -1.620 0.370 1.495
H -1.707 -1.385 1.340
H -1.491 0.596 -0.973
H -1.505 -2.456 -0.998
H -1.224 -1.426 -2.403
H -2.799 -1.422 -1.602
H 0.620 -1.337 0.108
H 2.092 -0.230 -1.570
H 0.683 0.769 -2.154
H 0.394 1.733 0.116
H 2.742 -0.138 0.919
H 3.272 1.497 2.597

CC(C)/C=C/[C@H]1C[C@H]1C(C)(C)C, C12H22:

Rotational constants (GHz): 1.658, 0.436, 0.387

34
C12H22
C -1.178 -4.061 -1.020
C -1.227 -2.760 -0.223
C -1.293 -3.056 1.275
C -0.042 -1.897 -0.533
C -0.114 -0.636 -0.967
C 1.062 0.206 -1.267
C 0.895 1.500 -2.030
C 1.347 1.541 -0.603
C 0.587 2.174 0.554
C 1.068 3.622 0.672
C -0.931 2.189 0.392
C 0.947 1.412 1.830
H -0.277 -4.625 -0.771
H -2.039 -4.690 -0.791
H -1.168 -3.867 -2.092
H -2.127 -2.209 -0.507
H -1.363 -2.135 1.853
H -0.397 -3.590 1.598
H -2.157 -3.679 1.510
H 0.936 -2.345 -0.366
H -1.095 -0.203 -1.135
H 1.955 -0.364 -1.488
H -0.127 1.786 -2.238
H 1.599 1.743 -2.812
H 2.414 1.706 -0.492
H 0.812 4.189 -0.224
H 2.150 3.664 0.802
H 0.604 4.111 1.530
H -1.354 1.187 0.417
H -1.232 2.674 -0.537
H -1.371 2.753 1.215
H 0.469 1.867 2.699
H 0.623 0.374 1.760
H 2.026 1.421 1.993

CC(C)/C=C\[C@H]1C[C@H]1C(C)(C)C, C12H22:

Rotational constants (GHz): 1.548, 0.503, 0.446

34
C12H22
C -3.520 -0.432 1.689
C -2.305 -0.850 0.862
C -2.466 -2.286 0.367
C -1.049 -0.717 1.672
C -0.102 0.213 1.516
C -0.154 1.323 0.535
C 0.955 2.348 0.500
C 0.760 1.438 -0.673
C 1.759 0.397 -1.156
C 0.977 -0.746 -1.804
C 2.643 1.071 -2.207
C 2.662 -0.170 -0.063
H -3.606 -1.056 2.580
H -3.436 0.605 2.013
H -4.439 -0.541 1.112
H -2.234 -0.194 -0.008
H -2.526 -2.974 1.212
H -3.378 -2.394 -0.220
H -1.622 -2.588 -0.252
H -0.922 -1.453 2.462
H 0.757 0.184 2.176
H -1.148 1.711 0.357
H 1.793 2.150 1.154
H 0.697 3.392 0.400
H 0.258 1.908 -1.512
H 1.656 -1.489 -2.227
H 0.341 -1.238 -1.068
H 0.342 -0.371 -2.609
H 3.195 1.905 -1.770
H 3.364 0.362 -2.616
H 2.042 1.458 -3.032
H 3.213 0.617 0.453
H 3.393 -0.841 -0.516
H 2.099 -0.742 0.672

CC(C)/C=C\[C@H]1C[C@@H]1C(C)(C)C, C12H22:

Rotational constants (GHz): 1.648, 0.423, 0.390

34
C12H22
C -3.757 1.362 -1.194
C -2.734 0.309 -0.772
C -3.271 -1.095 -1.045
C -2.400 0.461 0.682
C -1.195 0.676 1.219
C 0.085 0.814 0.503
C 1.181 1.666 1.109
C 1.318 0.176 1.094
C 2.335 -0.575 0.249
C 2.691 0.155 -1.044
C 3.606 -0.752 1.079
C 1.752 -1.945 -0.094
H -4.017 1.252 -2.247
H -3.373 2.369 -1.035
H -4.673 1.256 -0.610
H -1.831 0.451 -1.368
H -2.534 -1.854 -0.788
H -4.167 -1.281 -0.449
H -3.537 -1.212 -2.096
H -3.247 0.374 1.358
H -1.125 0.752 2.301
H 0.035 0.829 -0.576
H 1.782 2.249 0.427
H 0.967 2.147 2.052
H 1.143 -0.304 2.052
H 3.172 1.112 -0.846
H 3.389 -0.452 -1.621
H 1.815 0.330 -1.669
H 4.024 0.217 1.355
H 3.396 -1.305 1.996
H 4.362 -1.303 0.517
H 1.483 -2.490 0.812
H 2.474 -2.545 -0.649
H 0.852 -1.840 -0.702

CC(C)/C=C/[C@H]1C[C@H]1C=O, C9H14O:

Rotational constants (GHz): 2.358, 0.620, 0.537

24
C9H14O
C -0.268 2.449 1.916
C 0.015 0.965 1.698
C 1.421 0.613 2.182
C -0.140 0.610 0.251
C -1.006 -0.284 -0.227
C -1.162 -0.641 -1.659
C -0.047 -0.513 -2.631
C -0.522 -1.900 -2.238
C 0.375 -2.704 -1.391
O 0.470 -3.908 -1.457
H -0.145 2.716 2.966
H 0.425 3.057 1.333
H -1.282 2.706 1.611
H -0.709 0.380 2.271
H 2.168 1.170 1.614
H 1.543 0.868 3.235
H 1.626 -0.450 2.059
H 0.518 1.133 -0.439
H -1.669 -0.794 0.466
H -2.155 -0.472 -2.056
H 0.918 -0.215 -2.246
H -0.260 -0.189 -3.637
H -1.098 -2.468 -2.953
H 0.983 -2.129 -0.669

CC(C)/C=C\[C@H]1C[C@H]1C=O, C9H14O:

Rotational constants (GHz): 1.817, 0.944, 0.718

24
C9H14O
C 1.281 0.686 -1.934
C 1.315 0.034 -0.553
C 2.743 -0.374 -0.190
C 0.773 0.973 0.481
C -0.235 0.727 1.322
C -0.985 -0.561 1.393
C -2.443 -0.570 1.690
C -1.978 -0.963 0.305
C -2.221 -0.012 -0.794
O -2.320 -0.331 -1.956
H 1.698 0.014 -2.684
H 1.875 1.602 -1.936
H 0.264 0.936 -2.232
H 0.693 -0.863 -0.577
H 3.387 0.506 -0.134
H 2.778 -0.877 0.776
H 3.155 -1.043 -0.945
H 1.265 1.940 0.540
H -0.525 1.495 2.030
H -0.424 -1.404 1.778
H -2.929 0.393 1.776
H -2.852 -1.350 2.313
H -2.009 -2.004 0.021
H -2.306 1.047 -0.491